**Computed heats of reaction (gas phase, 298.15 K, from a machine-learned potential, ±0.9 kcal/mol)**

reaction	ΔH (kcal/mol)	Gibbs energy of reaction (kcal/mol)
NS(=O)(=O)c1ccc2ccsc2c1Cc1ccc[nH]1 + nitric acid, O[N+](=O)[O-] = NS(=O)(=O)c1ccc2ccsc2c1Cc1cc([N+](=O)[O-])c[nH]1 + water, O	-31.3	-30.0
NS(=O)(=O)c1ccc[nH]1 + chlorine, ClCl = NS(=O)(=O)c1cc(Cl)c[nH]1 + hydrogen chloride, Cl	-26.2	-25.7
NS(=O)(=O)c1cccc2c1CCCC2 + nitric acid, O[N+](=O)[O-] = NS(=O)(=O)c1ccc([N+](=O)[O-])c2c1CCCC2 + water, O	-26.6	-25.2
NS(=O)(=O)c1cccc2cccc(NS(=O)(=O)c3ccccc3)c12 + chlorine, ClCl = NS(=O)(=O)c1c(Cl)ccc2cccc(NS(=O)(=O)c3ccccc3)c12 + hydrogen chloride, Cl	-20.7	-20.1
NS(=O)(=O)c1cccc2ccccc12 + nitric acid, O[N+](=O)[O-] = NS(=O)(=O)c1cccc2cccc([N+](=O)[O-])c12 + water, O	-21.4	-19.0
NS(=O)(=O)c1ccco1 + chlorine, ClCl = NS(=O)(=O)c1ccc(Cl)o1 + hydrogen chloride, Cl	-27.8	-27.2